Bond lengths and angles, calculated (gas phase, atoms numbered as in the SMILES, hydrogens last):

C=CCCC(=O)/N=C/OC:

| bond | length (Å) |
| --- | --- |
| C1=C2 | 1.332 |
| C2-C3 | 1.497 |
| C3-C4 | 1.533 |
| C4-C5 | 1.507 |
| C5=O6 | 1.210 |
| C5-N7 | 1.413 |
| N7=C8 | 1.272 |
| C8-O9 | 1.324 |
| O9-C10 | 1.432 |

| angle | value (degrees) |
| --- | --- |
| C1-C2-C3 | 124.1 |
| C2-C3-C4 | 111.8 |
| C3-C4-C5 | 111.9 |
| C4-C5-O6 | 123.5 |
| C4-C5-N7 | 113.2 |
| O6-C5-N7 | 123.3 |
| C5-N7-C8 | 114.6 |
| N7-C8-O9 | 123.5 |
| C8-O9-C10 | 115.5 |

COC(=O)c1cc(/N=N/C2CCNCC2)ccn1:

| bond | length (Å) |
| --- | --- |
| C1-O2 | 1.432 |
| O2-C3 | 1.330 |
| C3=O4 | 1.208 |
| C3-C5 | 1.499 |
| C5:C6 | 1.392 |
| C6:C7 | 1.385 |
| C7-N8 | 1.433 |
| N8=N9 | 1.244 |
| N9-C10 | 1.466 |
| C10-C11 | 1.529 |
| C11-C12 | 1.521 |
| C12-N13 | 1.459 |
| N13-C14 | 1.459 |
| C14-C15 | 1.521 |
| C7:C16 | 1.391 |
| C16:C17 | 1.388 |
| C17:N18 | 1.336 |
| N18:C5 | 1.333 |
| C15-C10 | 1.529 |

| angle | value (degrees) |
| --- | --- |
| C1-O2-C3 | 114.0 |
| O2-C3-O4 | 124.2 |
| O2-C3-C5 | 113.1 |
| O4-C3-C5 | 122.6 |
| C3-C5-C6 | 117.4 |
| C3-C5-N18 | 118.7 |
| C6-C5-N18 | 123.9 |
| C5-C6-C7 | 118.0 |
| C6-C7-N8 | 116.8 |
| C6-C7-C16 | 119.2 |
| N8-C7-C16 | 124.0 |
| C7-N8-N9 | 113.3 |
| N8-N9-C10 | 112.5 |
| N9-C10-C11 | 108.1 |

C#C[C@]1(CNc2cccnc2)CCO[C@H](/N=N/c2csnn2)C1:

| bond | length (Å) |
| --- | --- |
| C1#C2 | 1.207 |
| C2-C3 | 1.470 |
| C3-C4 | 1.547 |
| C4-N5 | 1.445 |
| N5-C6 | 1.392 |
| C6:C7 | 1.395 |
| C7:C8 | 1.388 |
| C8:C9 | 1.388 |
| C9:N10 | 1.336 |
| N10:C11 | 1.328 |
| C3-C12 | 1.537 |
| C12-C13 | 1.515 |
| C13-O14 | 1.426 |
| O14-C15 | 1.397 |
| C15-N16 | 1.475 |
| N16=N17 | 1.245 |
| N17-C18 | 1.411 |
| C18:C19 | 1.374 |
| C19:S20 | 1.676 |
| S20:N21 | 1.696 |
| N21:N22 | 1.281 |
| C15-C23 | 1.527 |
| C23-C3 | 1.536 |
| C11:C6 | 1.402 |
| N22:C18 | 1.363 |

| angle | value (degrees) |
| --- | --- |
| C1-C2-C3 | 175.9 |
| C2-C3-C4 | 107.6 |
| C2-C3-C12 | 110.4 |
| C2-C3-C23 | 111.3 |
| C4-C3-C12 | 111.7 |
| C4-C3-C23 | 107.9 |
| C12-C3-C23 | 108.0 |
| C3-C4-N5 | 115.3 |
| C4-N5-C6 | 121.9 |
| N5-C6-C7 | 123.5 |
| N5-C6-C11 | 119.4 |
| C7-C6-C11 | 117.0 |
| C6-C7-C8 | 118.8 |
| C7-C8-C9 | 119.6 |

C[P@](CCS[C@H]1N[C@H](C=O)CCS1)C(C)(C)c1ccnc(S)n1:

| bond | length (Å) |
| --- | --- |
| C1-P2 | 1.836 |
| P2-C3 | 1.849 |
| C3-C4 | 1.522 |
| C4-S5 | 1.817 |
| S5-C6 | 1.798 |
| C6-N7 | 1.456 |
| N7-C8 | 1.465 |
| C8-C9 | 1.524 |
| C9=O10 | 1.205 |
| C8-C11 | 1.522 |
| C11-C12 | 1.520 |
| C12-S13 | 1.813 |
| P2-C14 | 1.895 |
| C14-C15 | 1.531 |
| C14-C16 | 1.534 |
| C14-C17 | 1.506 |
| C17:C18 | 1.394 |
| C18:C19 | 1.385 |
| C19:N20 | 1.331 |
| N20:C21 | 1.334 |
| C21-S22 | 1.757 |
| C21:N23 | 1.329 |
| S13-C6 | 1.810 |
| N23:C17 | 1.343 |

| angle | value (degrees) |
| --- | --- |
| C1-P2-C3 | 96.6 |
| C1-P2-C14 | 103.7 |
| C3-P2-C14 | 104.8 |
| P2-C3-C4 | 115.1 |
| C3-C4-S5 | 113.6 |
| C4-S5-C6 | 103.5 |
| S5-C6-N7 | 111.2 |
| S5-C6-S13 | 112.6 |
| N7-C6-S13 | 110.4 |
| C6-N7-C8 | 113.2 |
| N7-C8-C9 | 111.4 |
| N7-C8-C11 | 112.5 |
| C9-C8-C11 | 112.5 |
| C8-C9-O10 | 125.2 |